## Conformers (calculated, gas phase, atoms numbered as in the SMILES, hydrogens last, machine-learned potential, ±0.1 kcal/mol)

### C[Si](C)(C)C#C[C@@H]1NC[C@@H]2CC[C@H](OCCC(=O)O)[C@@H]21

| conformer | shape | energy above the lowest (kcal/mol) |
| --- | --- | --- |
| 1 | C12-C13-O14-C15 108°; C13-O14-C15-C16 172°; O14-C15-C16-C17 -176°; C15-C16-C17-O18 5°; C16-C17-O19-H44 -179°; hydrogen bond N8-H···O14 2.26 Å | 0.00 |
| 2 | C12-C13-O14-C15 101°; C13-O14-C15-C16 176°; O14-C15-C16-C17 -179°; C15-C16-C17-O18 -4°; C16-C17-O19-H44 -180°; hydrogen bond N8-H···O14 2.27 Å | 0.22 |
| 3 | C12-C13-O14-C15 94°; C13-O14-C15-C16 -175°; O14-C15-C16-C17 67°; C15-C16-C17-O18 28°; C16-C17-O19-H44 -178°; hydrogen bond N8-H···O14 2.27 Å | 0.29 |
| 4 | C12-C13-O14-C15 99°; C13-O14-C15-C16 -169°; O14-C15-C16-C17 -52°; C15-C16-C17-O18 101°; C16-C17-O19-H44 173° | 0.47 |
| 5 | C12-C13-O14-C15 66°; C13-O14-C15-C16 -177°; O14-C15-C16-C17 62°; C15-C16-C17-O18 60°; C16-C17-O19-H44 175° | 1.32 |

### C[Si](C)(C)C#Cc1cc(/N=N/[C@@](F)(Cl)[P@](CO)c2nnsn2)no1

| conformer | shape | energy above the lowest (kcal/mol) |
| --- | --- | --- |
| 1 | C8-C9-N10-N11 2°; N10-N11-C12-F13 13°; N11-C12-P15-C16 174°; C12-P15-C16-O17 -164°; P15-C16-O17-H37 77°; hydrogen bond O17-H···N19 2.12 Å | 0.00 |
| 2 | C8-C9-N10-N11 1°; N10-N11-C12-F13 17°; N11-C12-P15-C16 175°; C12-P15-C16-O17 92°; P15-C16-O17-H37 -71° | 2.23 |
| 3 | C8-C9-N10-N11 151°; N10-N11-C12-F13 -1°; N11-C12-P15-C16 64°; C12-P15-C16-O17 -49°; P15-C16-O17-H37 -62°; hydrogen bond O17-H···N19 2.06 Å | 2.35 |
| 4 | C8-C9-N10-N11 152°; N10-N11-C12-F13 -1°; N11-C12-P15-C16 64°; C12-P15-C16-O17 -49°; P15-C16-O17-H37 -62°; hydrogen bond O17-H···N19 2.05 Å | 2.35 |
| 5 | C8-C9-N10-N11 -166°; N10-N11-C12-F13 147°; N11-C12-P15-C16 170°; C12-P15-C16-O17 -169°; P15-C16-O17-H37 75°; hydrogen bond O17-H···N22 2.18 Å | 4.18 |